# Geometry, computed (isolated molecules, Å, at the energy minimum)

24
C8H12N2OS
C -2.16 2.66 1.17
C 0.48 -0.64 -0.12
H 2.97 -0.03 2.00
C 2.26 -0.34 1.25
H 2.57 -2.56 -2.92
C 1.44 -1.59 -0.41
H -2.63 2.17 2.01
H -1.30 -1.36 -1.05
H -0.69 2.24 -0.35
O 1.79 -2.06 -2.67
H -0.66 0.11 -1.75
N 1.48 -2.63 -1.36
H -2.67 0.66 -0.51
C -1.14 1.74 0.51
S 0.18 1.46 1.74
H 0.54 -2.99 -1.49
H -2.93 2.93 0.44
H 3.31 -2.00 0.44
C 1.01 0.15 0.94
C -0.83 -0.40 -0.81
H -1.69 3.58 1.52
H -2.07 -0.13 0.94
C -1.77 0.43 0.06
N 2.50 -1.40 0.42
SMILES: C[C@@H]1CCc2c(c[nH]c2NO)S1

26
C9H12F2NOP
N -0.88 2.12 0.30
C 1.86 1.21 2.11
H 1.26 -1.11 4.00
H -0.17 -0.68 -4.22
H 0.11 -2.65 -1.74
F -1.23 -2.28 -3.76
C -0.97 0.56 -1.58
H 1.66 2.13 1.55
H -1.45 1.31 -2.18
H 2.61 0.62 1.59
H 0.16 -2.05 2.99
C -0.05 -0.14 0.56
C 0.21 -1.39 0.00
C -0.98 -0.96 -3.56
H -1.20 2.03 1.26
F -2.09 -0.28 -3.96
H -1.44 3.63 -0.67
C -0.69 -0.69 -2.11
O -1.89 2.83 -0.40
H 0.66 -2.16 0.61
P 0.29 0.28 2.31
H 2.23 1.49 3.10
C -0.10 -1.67 -1.32
C -0.66 0.84 -0.25
C 0.94 -1.30 2.97
H 1.80 -1.67 2.41
SMILES: CP(C)c1ccc(C(F)F)cc1NO

21
C8H7FN2O3
N 3.02 1.68 -0.87
C -2.83 -0.80 0.60
O 3.44 2.81 -0.77
N 0.62 0.19 -0.34
O -0.33 1.33 -2.08
H 1.89 2.32 -2.50
H 0.80 -1.32 1.78
H -3.85 -0.66 0.28
H -2.01 0.41 -0.97
C -0.49 -0.38 0.31
C -0.21 -1.17 1.43
H -3.37 -2.07 2.27
C -1.80 -0.19 -0.11
F -0.99 -2.51 3.18
C -2.58 -1.59 1.72
C 0.63 0.97 -1.44
O 3.36 0.73 -0.16
C -1.26 -1.75 2.11
C 2.01 1.41 -1.94
H 2.44 0.62 -2.55
H 1.53 -0.03 0.05
SMILES: O=C(C[N+](=O)[O-])Nc1cccc(F)c1